# Calculated bonds broken and formed (gas phase, 298.15 K, bond dissociation enthalpies in kcal/mol, from a machine-learned potential, ±0.5 kcal/mol)

N#Cc1ncnn1C=O + N -> N#CN + O=Cn1cncn1; broken C-C in N#Cc1ncnn1C=O 131.4, N-H in N 107.2; formed C-N in N#CN 116.9, C-H in O=Cn1cncn1 119.8; ΔH 238.6 - 236.7 = 1.9 kcal/mol